Isomers, computed (gas phase, 298.15 K, from a machine-learned potential, ±0.8 kJ/mol)

**C6H10FN3**

isomer,relative enthalpy (kJ/mol)
[N-]=[N+]=N[C@@H]1CCC[C@@H](F)C1,0.0
[N-]=[N+]=N[C@@H]1CCC[C@H](F)C1,2.6

**C15H22ClNO2SSi**

isomer,relative enthalpy (kJ/mol)
COC[Si](C)(C)c1cccc2c1S[C@@H](Cl)C[C@@H](/C=N\O)C2,0.0
COC[Si](C)(C)c1cccc2c1S[C@@H](Cl)C[C@@H](/C=N/O)C2,0.3
COC[Si](C)(C)c1cccc2c1S[C@@H](Cl)C[C@H](/C=N/O)C2,1.4
COC[Si](C)(C)c1cccc2c1S[C@@H](Cl)C[C@H](/C=N\O)C2,2.1

**C5H8BrNO2**

isomer,relative enthalpy (kJ/mol)
COC(=O)C/N=C/CBr,0.0
COC(=O)C/N=C\CBr,9.4